**Calculated isomers (gas phase, 298.15 K, ±0.3 kcal/mol)**

C10H15N3O3S3

isomer: enthalpy above the lowest of these (kcal/mol)
O=S(=O)(N[C@H]1CCCCO1)[C@@H]1Cc2nnsc2CS1: 0.0
O=S(=O)(N[C@H]1CCCCO1)[C@H]1Cc2nnsc2CS1: 0.8

C8H17NO2S2

CCS[C@H]1CCCC[C@H]1S(N)(=O)=O: 0.0
CCS[C@H]1CCCC[C@@H]1S(N)(=O)=O: 0.0

C17H21FO2S

COC(=O)[C@H]1C[C@H](F)[C@H]2CCS[C@@H](Cc3ccccc3)[C@@H]21: 0.0
COC(=O)[C@H]1C[C@H](F)[C@H]2CCS[C@H](Cc3ccccc3)[C@H]21: 0.2
COC(=O)[C@H]1C[C@H](F)[C@@H]2CCS[C@@H](Cc3ccccc3)[C@@H]21: 0.9
COC(=O)[C@H]1C[C@H](F)[C@@H]2CCS[C@@H](Cc3ccccc3)[C@H]21: 2.6

C15H22BN3O4

C=CCCO[C@H]1Cc2n[nH]nc2[C@@H]2OCC[C@@]21B(OC)OC=C: 0.0
C=CCCO[C@H]1Cc2n[nH]nc2[C@H]2OCC[C@@]12B(OC)OC=C: 0.9
C=CCCO[C@H]1Cc2n[nH]nc2[C@H]2OCC[C@]12B(OC)OC=C: 9.1
C=CCCO[C@H]1Cc2n[nH]nc2[C@@H]2OCC[C@]21B(OC)OC=C: 9.9